Conformers (computed, gas phase, atoms numbered as in the SMILES, hydrogens last, from a machine-learned potential, ±0.4 kJ/mol)

CCOc1cccc2cc(P(C)C)ccc12:

conformer,shape,relative energy (kJ/mol)
1,C1-C2-O3-C4 180°; C2-O3-C4-C5 0°; C9-C10-P11-C12 129°,0.00
2,C1-C2-O3-C4 -180°; C2-O3-C4-C5 0°; C9-C10-P11-C12 -154°,3.90
3,C1-C2-O3-C4 79°; C2-O3-C4-C5 3°; C9-C10-P11-C12 129°,5.48
4,C1-C2-O3-C4 79°; C2-O3-C4-C5 4°; C9-C10-P11-C12 12°,6.00

C[C@@H](C#N)[C@@H]1O[C@@H](CO)CCC[C@H]1B(O)O:

conformer,shape,relative energy (kJ/mol)
1,C1-C2-C5-O6 -54°; O6-C7-C8-O9 -63°; C7-C8-O9-H25 -58°; C12-C13-B14-O15 -76°; C13-B14-O15-H33 -4°,0.00
2,C1-C2-C5-O6 -62°; O6-C7-C8-O9 -57°; C7-C8-O9-H25 43°; C12-C13-B14-O15 -38°; C13-B14-O15-H33 2°; hydrogen bond O9-H···O6 2.28 Å,11.60
3,C1-C2-C5-O6 -161°; O6-C7-C8-O9 66°; C7-C8-O9-H25 -105°; C12-C13-B14-O15 -151°; C13-B14-O15-H33 178°; hydrogen bond O9-H···N4 2.30 Å,12.62
4,C1-C2-C5-O6 77°; O6-C7-C8-O9 -69°; C7-C8-O9-H25 170°; C12-C13-B14-O15 57°; C13-B14-O15-H33 174°,24.00
5,C1-C2-C5-O6 75°; O6-C7-C8-O9 -175°; C7-C8-O9-H25 -176°; C12-C13-B14-O15 54°; C13-B14-O15-H33 173°,25.89

C[C@@H](C#N)[C@@H]1O[C@H](CO)CCC[C@@H]1B(O)O:

conformer,shape,relative energy (kJ/mol)
1,C1-C2-C5-O6 -56°; O6-C7-C8-O9 55°; C7-C8-O9-H25 63°; C12-C13-B14-O15 83°; C13-B14-O15-H33 -178°; hydrogen bond O16-H···O6 1.94 Å,0.00
2,C1-C2-C5-O6 -55°; O6-C7-C8-O9 57°; C7-C8-O9-H25 -55°; C12-C13-B14-O15 -35°; C13-B14-O15-H33 -3°,1.02
3,C1-C2-C5-O6 -63°; O6-C7-C8-O9 -62°; C7-C8-O9-H25 47°; C12-C13-B14-O15 108°; C13-B14-O15-H33 178°; hydrogen bond O9-H···O16 2.10 Å,4.77
4,C1-C2-C5-O6 175°; O6-C7-C8-O9 171°; C7-C8-O9-H25 82°; C12-C13-B14-O15 177°; C13-B14-O15-H33 -179°,5.69
5,C1-C2-C5-O6 61°; O6-C7-C8-O9 65°; C7-C8-O9-H25 -171°; C12-C13-B14-O15 -65°; C13-B14-O15-H33 176°,31.63

C[C@@H](C#N)[C@H]1O[C@@H](CO)CCC[C@@H]1B(O)O:

conformer,shape,relative energy (kJ/mol)
1,C1-C2-C5-O6 -65°; O6-C7-C8-O9 -69°; C7-C8-O9-H25 63°; C12-C13-B14-O15 160°; C13-B14-O15-H33 -179°,0.00
2,C1-C2-C5-O6 -61°; O6-C7-C8-O9 58°; C7-C8-O9-H25 -60°; C12-C13-B14-O15 76°; C13-B14-O15-H33 3°,8.58
3,C1-C2-C5-O6 64°; O6-C7-C8-O9 56°; C7-C8-O9-H25 -51°; C12-C13-B14-O15 -84°; C13-B14-O15-H33 -179°,13.79
4,C1-C2-C5-O6 -62°; O6-C7-C8-O9 -172°; C7-C8-O9-H25 72°; C12-C13-B14-O15 100°; C13-B14-O15-H33 -176°,20.57
5,C1-C2-C5-O6 51°; O6-C7-C8-O9 74°; C7-C8-O9-H25 -175°; C12-C13-B14-O15 132°; C13-B14-O15-H33 175°,28.39

Cc1ccccc1CCF:

conformer,shape,relative energy (kJ/mol)
1,C6-C7-C8-C9 88°; C7-C8-C9-F10 179°,0.00
2,C6-C7-C8-C9 90°; C7-C8-C9-F10 -65°,2.74
3,C6-C7-C8-C9 0°; C7-C8-C9-F10 -180°,5.35

CCNNc1cc(C)cc2nc(C(F)F)nnc12:

conformer,shape,relative energy (kJ/mol)
1,C1-C2-N3-N4 175°; C2-N3-N4-C5 95°; N3-N4-C5-C6 22°; N11-C12-C13-F14 -58°,0.00
2,C1-C2-N3-N4 -72°; C2-N3-N4-C5 105°; N3-N4-C5-C6 21°; N11-C12-C13-F14 121°,0.61
3,C1-C2-N3-N4 59°; C2-N3-N4-C5 92°; N3-N4-C5-C6 22°; N11-C12-C13-F14 122°,2.99
4,C1-C2-N3-N4 -176°; C2-N3-N4-C5 -139°; N3-N4-C5-C6 15°; N11-C12-C13-F14 58°,3.41
5,C1-C2-N3-N4 60°; C2-N3-N4-C5 139°; N3-N4-C5-C6 -19°; N11-C12-C13-F14 123°,5.08